Geometry (computed, gas phase, Å, at the energy minimum)

21
C4H8BN5O3
N 0.8074 -0.6753 -1.0313
H -4.2888 -0.0888 -2.5254
C -3.4255 -0.3031 -1.8991
C -2.2015 0.3857 -2.4701
H 1.7114 0.9913 3.4542
C 0.2806 0.1179 -0.0764
H -2.3347 1.4635 -2.5163
H 2.4454 -0.7996 0.5870
B 2.9655 -0.1449 2.5724
N -0.0417 -0.6553 -2.0273
O 0.4186 1.0764 2.0782
O 4.1404 -0.8287 2.5465
N -1.0288 0.1377 -1.6443
H 4.6273 -0.7203 3.3647
N -0.8835 0.6443 -0.4371
H -1.9450 0.0135 -3.4577
N 2.1438 -0.2456 1.3743
H -3.2785 -1.3807 -1.8674
C 0.9413 0.3709 1.2308
H -3.6274 0.0556 -0.8928
O 2.5735 0.5855 3.6370
SMILES: CCn1nnc(C(=O)NB(O)O)n1

20
C7H8ClF3O
H -0.3768 -1.8179 0.0061
F 1.2979 -2.1794 -1.9196
Cl -1.9306 3.2676 -0.7376
H -0.3929 -0.1935 -1.9257
C 0.4071 -1.0567 -0.0660
C -1.4600 -0.5755 2.0079
H -2.0851 -0.4686 2.8791
H -1.9402 -0.6833 1.0481
C -0.0494 0.0794 -0.9350
C -0.1406 -0.5379 2.1730
H 0.2874 1.6131 0.4521
C -0.4823 2.4620 -1.4268
H 0.2771 3.2342 -1.5072
O 0.8242 -0.6657 1.2171
C -0.0416 1.3504 -0.5449
F 2.6671 -0.9628 -0.7793
H 0.3224 -0.3869 3.1364
C 1.6086 -1.7613 -0.6854
F 1.9616 -2.8295 0.0255
H -0.7539 2.1122 -2.4177
SMILES: C=CO[C@@H](/C=C/CCl)C(F)(F)F

28
C10H12FNO2S2
C 1.0287 0.5872 -0.2735
C -2.6831 2.6233 -2.1163
H -3.0380 -0.4346 -2.8624
C 0.2580 -0.5328 -0.3518
F -0.1077 -2.2442 1.2156
H 3.8023 -0.4692 1.4328
C -1.1947 0.8804 -1.2334
C -3.4572 0.2528 -2.1210
C 0.6524 -1.8963 0.1051
H 1.7567 -0.6979 4.3143
S 2.4057 -2.0604 0.4495
C 2.4228 0.6964 0.2539
H 1.8627 -2.0855 3.2059
C -2.4495 1.3376 -1.8330
H -3.6240 2.9266 -2.5517
N -0.9930 -0.3646 -0.8936
H 0.4270 -2.6310 -0.6673
H -4.3520 0.7057 -2.5424
H -1.9526 3.3982 -1.9235
H 3.3305 -1.1695 3.6308
H 3.1384 0.6626 -0.5690
H -3.0668 -0.8850 -0.6288
C 2.2564 -1.0965 3.4377
O -3.8581 -0.4463 -0.9615
O 1.9983 -0.1872 2.3825
C 2.7271 -0.4326 1.2214
H 2.5564 1.6398 0.7842
S 0.1534 1.9228 -0.9046
SMILES: C=C(CO)c1nc2c(s1)C[C@@H](OC)S[C@H]2F